Bond dissociation enthalpy by substituent, computed (gas phase, 298.15 K, from a machine-learned potential, ±0.02 eV):

| substituent | molecule | product | bond dissociation enthalpy (eV) |
| --- | --- | --- | --- |
| bromo | CC(C)(C)CCCCBr | CC(C)(C)CC[CH]CBr + [H] | 4.159 |
| methylsulfonyl | CC(C)(C)CCCCS(C)(=O)=O | CC(C)(C)CC[CH]CS(C)(=O)=O + [H] | 4.216 |
| methylthio | CSCCCCC(C)(C)C | CSC[CH]CCC(C)(C)C + [H] | 4.241 |
| chloro | CC(C)(C)CCCCCl | CC(C)(C)CC[CH]CCl + [H] | 4.248 |
| mercapto | CC(C)(C)CCCCS | CC(C)(C)CC[CH]CS + [H] | 4.253 |
| hydroxymethyl | CC(C)(C)CCCCCO | CC(C)(C)CC[CH]CCO + [H] | 4.262 |
| aminomethyl | CC(C)(C)CCCCCN | CC(C)(C)CC[CH]CCN + [H] | 4.266 |
| tert-butyl | CC(C)(C)CCCCC(C)(C)C | CC(C)(C)C[CH]CCC(C)(C)C + [H] | 4.269 |
| dimethylamino | CN(C)CCCCC(C)(C)C | CN(C)C[CH]CCC(C)(C)C + [H] | 4.270 |
| isopropyl | CC(C)CCCCC(C)(C)C | CC(C)C[CH]CCC(C)(C)C + [H] | 4.274 |
| H | CCCCC(C)(C)C | C[CH]CCC(C)(C)C + [H] | 4.282 |
| phenyl | CC(C)(C)CCCCc1ccccc1 | CC(C)(C)CC[CH]Cc1ccccc1 + [H] | 4.288 |
| ethyl | CCCCCCC(C)(C)C | CCC[CH]CCC(C)(C)C + [H] | 4.290 |
| methyl | CCCCCC(C)(C)C | CC[CH]CCC(C)(C)C + [H] | 4.291 |
| acetamido | CC(=O)NCCCCC(C)(C)C | CC(=O)NC[CH]CCC(C)(C)C + [H] | 4.292 |
| benzyl | CC(C)(C)CCCCCc1ccccc1 | CC(C)(C)CC[CH]CCc1ccccc1 + [H] | 4.292 |
| acetyl | CC(=O)CCCCC(C)(C)C | CC(=O)C[CH]CCC(C)(C)C + [H] | 4.295 |
| cyclopropyl | CC(C)(C)CCCCC1CC1 | CC(C)(C)CC[CH]CC1CC1 + [H] | 4.295 |
| amino | CC(C)(C)CCCCN | CC(C)(C)CC[CH]CN + [H] | 4.300 |
| vinyl | C=CCCCCC(C)(C)C | C=CC[CH]CCC(C)(C)C + [H] | 4.301 |
| carbamoyl | CC(C)(C)CCCCC(N)=O | CC(C)(C)CC[CH]CC(N)=O + [H] | 4.310 |
| acetoxy | CC(=O)OCCCCC(C)(C)C | CC(=O)OC[CH]CCC(C)(C)C + [H] | 4.312 |
| nitro | CC(C)(C)CCCC[N+](=O)[O-] | CC(C)(C)CC[CH]C[N+](=O)[O-] + [H] | 4.315 |
| hydroxy | CC(C)(C)CCCCO | CC(C)(C)CC[CH]CO + [H] | 4.315 |
| formyl | CC(C)(C)CCCCC=O | CC(C)(C)CC[CH]CC=O + [H] | 4.317 |
| trifluoromethyl | CC(C)(C)CCCCC(F)(F)F | CC(C)(C)CC[CH]CC(F)(F)F + [H] | 4.322 |
| carboxy | CC(C)(C)CCCCC(=O)O | CC(C)(C)CC[CH]CC(=O)O + [H] | 4.334 |
| methoxycarbonyl | COC(=O)CCCCC(C)(C)C | COC(=O)C[CH]CCC(C)(C)C + [H] | 4.334 |
| fluoro | CC(C)(C)CCCCF | CC(C)(C)CC[CH]CF + [H] | 4.340 |
| cyano | CC(C)(C)CCCCC#N | CC(C)(C)CC[CH]CC#N + [H] | 4.340 |
| methoxy | COCCCCC(C)(C)C | COC[CH]CCC(C)(C)C + [H] | 4.340 |
| ethynyl | C#CCCCCC(C)(C)C | C#CC[CH]CCC(C)(C)C + [H] | 4.350 |

| substituent | molecule | product | bond dissociation enthalpy (eV) |
| --- | --- | --- | --- |
| amino | NCC(=O)CBr | N[CH]C(=O)CBr + [H] | 3.263 |
| dimethylamino | CN(C)CC(=O)CBr | CN(C)[CH]C(=O)CBr + [H] | 3.337 |
| hydroxy | O=C(CO)CBr | O=C([CH]O)CBr + [H] | 3.453 |
| acetamido | CC(=O)NCC(=O)CBr | CC(=O)N[CH]C(=O)CBr + [H] | 3.465 |
| vinyl | C=CCC(=O)CBr | C=C[CH]C(=O)CBr + [H] | 3.475 |
| mercapto | O=C(CS)CBr | O=C([CH]S)CBr + [H] | 3.533 |
| 4-methoxyphenyl | COc1ccc(CC(=O)CBr)cc1 | COc1ccc([CH]C(=O)CBr)cc1 + [H] | 3.561 |
| methoxy | COCC(=O)CBr | CO[CH]C(=O)CBr + [H] | 3.634 |
| phenyl | O=C(CBr)Cc1ccccc1 | O=C([CH]c1ccccc1)CBr + [H] | 3.636 |
| 4-nitrophenyl | O=C(CBr)Cc1ccc([N+](=O)[O-])cc1 | O=C([CH]c1ccc([N+](=O)[O-])cc1)CBr + [H] | 3.644 |
| methylthio | CSCC(=O)CBr | CS[CH]C(=O)CBr + [H] | 3.649 |
| ethynyl | C#CCC(=O)CBr | C#C[CH]C(=O)CBr + [H] | 3.656 |
| cyclopropyl | O=C(CBr)CC1CC1 | O=C([CH]C1CC1)CBr + [H] | 3.787 |
| acetoxy | CC(=O)OCC(=O)CBr | CC(=O)O[CH]C(=O)CBr + [H] | 3.884 |
| chloro | O=C(CCl)CBr | O=C([CH]Cl)CBr + [H] | 3.892 |
| cyano | N#CCC(=O)CBr | N#C[CH]C(=O)CBr + [H] | 3.898 |
| formyl | O=CCC(=O)CBr | O=C[CH]C(=O)CBr + [H] | 3.927 |
| methyl | CCC(=O)CBr | C[CH]C(=O)CBr + [H] | 3.930 |
| fluoro | O=C(CF)CBr | O=C([CH]F)CBr + [H] | 3.938 |
| carbamoyl | NC(=O)CC(=O)CBr | NC(=O)[CH]C(=O)CBr + [H] | 3.946 |
| ethyl | CCCC(=O)CBr | CC[CH]C(=O)CBr + [H] | 3.963 |
| bromo | O=C(CBr)CBr | O=C([CH]Br)CBr + [H] | 3.963 |
| tert-butyl | CC(C)(C)CC(=O)CBr | CC(C)(C)[CH]C(=O)CBr + [H] | 3.971 |
| isopropyl | CC(C)CC(=O)CBr | CC(C)[CH]C(=O)CBr + [H] | 3.975 |
| benzyl | O=C(CBr)CCc1ccccc1 | O=C([CH]Cc1ccccc1)CBr + [H] | 3.976 |
| acetyl | CC(=O)CC(=O)CBr | CC(=O)[CH]C(=O)CBr + [H] | 3.993 |
| carboxy | O=C(O)CC(=O)CBr | O=C(O)[CH]C(=O)CBr + [H] | 4.026 |
| aminomethyl | NCCC(=O)CBr | NC[CH]C(=O)CBr + [H] | 4.038 |
| methoxycarbonyl | COC(=O)CC(=O)CBr | COC(=O)[CH]C(=O)CBr + [H] | 4.048 |
| hydroxymethyl | O=C(CBr)CCO | O=C([CH]CO)CBr + [H] | 4.053 |
| carboxymethyl | O=C(O)CCC(=O)CBr | O=C(O)C[CH]C(=O)CBr + [H] | 4.075 |
| nitro | O=C(CBr)C[N+](=O)[O-] | O=C([CH][N+](=O)[O-])CBr + [H] | 4.142 |
| H | CC(=O)CBr | [CH2]C(=O)CBr + [H] | 4.159 |
| trifluoromethyl | O=C(CBr)CC(F)(F)F | O=C([CH]C(F)(F)F)CBr + [H] | 4.295 |
| methylsulfonyl | CS(=O)(=O)CC(=O)CBr | CS(=O)(=O)[CH]C(=O)CBr + [H] | 4.316 |